Calculated acidities (gas phase, 298.15 K, machine-learned potential, ±2 kJ/mol)

**Nc1ccc(NC(C(=O)O)C(F)(F)F)cc1**

| ion formed | atom | deprotonation enthalpy (kJ/mol) |
| --- | --- | --- |
| Nc1ccc(NC(C(=O)[O-])C(F)(F)F)cc1 | O | 1358 |
| Nc1ccc([N-]C(C(=O)O)C(F)(F)F)cc1 | N | 1426 |
| Nc1ccc(N[C-](C(=O)O)C(F)(F)F)cc1 | C | 1441 |
| [NH-]c1ccc(NC(C(=O)O)C(F)(F)F)cc1 | N | 1492 |

**CC(=O)CC(N)CC1CC1**

| ion formed | atom | deprotonation enthalpy (kJ/mol) |
| --- | --- | --- |
| CC(=O)[CH-]C(N)CC1CC1 | C | 1519 |
| [CH2-]C(=O)CC(N)CC1CC1 | C | 1527 |
| CC(=O)CC([NH-])CC1CC1 | N | 1615 |

**CC(=O)C(N)(O)Cc1ccc(C#N)cc1**

| ion formed | atom | deprotonation enthalpy (kJ/mol) |
| --- | --- | --- |
| [CH2-]C(=O)C(N)(O)Cc1ccc(C#N)cc1 | C | 1448 |
| CC(=O)C(N)([O-])Cc1ccc(C#N)cc1 | O | 1459 |
| CC(=O)C([NH-])(O)Cc1ccc(C#N)cc1 | N | 1514 |

**CC(=O)OC1CC1C1CCC1**

| ion formed | atom | deprotonation enthalpy (kJ/mol) |
| --- | --- | --- |
| [CH2-]C(=O)OC1CC1C1CCC1 | C | 1543 |

**COC(=O)CC(=O)NC[N+](=O)[O-]**

| ion formed | atom | deprotonation enthalpy (kJ/mol) |
| --- | --- | --- |
| COC(=O)[CH-]C(=O)NC[N+](=O)[O-] | C | 1396 |
| COC(=O)CC(=O)[N-]C[N+](=O)[O-] | N | 1427 |
| COC(=O)CC(=O)N[CH-][N+](=O)[O-] | C | 1443 |

**O=C(Nc1ccc(Cl)cc1)NC1CCC1**

| ion formed | atom | deprotonation enthalpy (kJ/mol) |
| --- | --- | --- |
| O=C([N-]c1ccc(Cl)cc1)NC1CCC1 | N | 1428 |
| O=C([N-]C1CCC1)Nc1ccc(Cl)cc1 | N | 1445 |

**COC(=O)NC(=S)NN(C)C**

| ion formed | atom | deprotonation enthalpy (kJ/mol) |
| --- | --- | --- |
| COC(=O)[N-]C(=S)NN(C)C | N | 1428 |
| COC(=O)NC(=S)[N-]N(C)C | N | 1429 |

**Clc1cc(-c2ccccc2)n[nH]1**

| ion formed | atom | deprotonation enthalpy (kJ/mol) |
| --- | --- | --- |
| Clc1cc(-c2ccccc2)n[n-]1 | N | 1411 |

**O=S(=O)(c1ccccc1)C1CSc2cnccc21**

| ion formed | atom | deprotonation enthalpy (kJ/mol) |
| --- | --- | --- |
| O=S(=O)(c1ccccc1)[C-]1CSc2cnccc21 | C | 1419 |

**CC(N)S(C)=O**

| ion formed | atom | deprotonation enthalpy (kJ/mol) |
| --- | --- | --- |
| [CH2-]S(=O)C(C)N | C | 1554 |
| C[C-](N)S(C)=O | C | 1596 |